Computed conformers (gas phase, atoms numbered as in the SMILES, hydrogens last, ±0.4 kJ/mol)

NNc1cc(/C=N\O)ccc1CCl:

conformer: shape | energy above the lowest (kJ/mol)
- 1: H14-N1-N2-C3 -79°; N1-N2-C3-C4 15°; C4-C5-C6-N7 -1°; C6-N7-O8-H19 -180°; C10-C11-C12-Cl13 -110° | 0.00
- 2: H14-N1-N2-C3 -80°; N1-N2-C3-C4 15°; C4-C5-C6-N7 -180°; C6-N7-O8-H19 -180°; C10-C11-C12-Cl13 -110° | 2.50
- 3: H14-N1-N2-C3 -38°; N1-N2-C3-C4 -23°; C4-C5-C6-N7 7°; C6-N7-O8-H19 179°; C10-C11-C12-Cl13 -111° | 8.47
- 4: H14-N1-N2-C3 143°; N1-N2-C3-C4 -26°; C4-C5-C6-N7 -179°; C6-N7-O8-H19 180°; C10-C11-C12-Cl13 -111° | 13.24

NNc1cc(/C=N/O)nnc1/C=N/[C@H]1C[C@H]2CCCC[C@H]2O1:

- 1: H23-N1-N2-C3 -129°; N1-N2-C3-C4 7°; C4-C5-C6-N7 0°; C6-N7-O8-H28 180°; N10-C11-C12-N13 177°; C15 on C16 axial; O22 on C21 equatorial; hydrogen bond N2-H···N13 1.93 Å | 0.00
- 2: H23-N1-N2-C3 -55°; N1-N2-C3-C4 -5°; C4-C5-C6-N7 0°; C6-N7-O8-H28 -180°; N10-C11-C12-N13 180°; hydrogen bond N2-H···N13 1.95 Å | 10.77
- 3: H23-N1-N2-C3 -54°; N1-N2-C3-C4 -5°; C4-C5-C6-N7 0°; C6-N7-O8-H28 -180°; N10-C11-C12-N13 -180°; hydrogen bond N2-H···N13 1.95 Å | 10.77
- 4: H23-N1-N2-C3 -117°; N1-N2-C3-C4 -4°; C4-C5-C6-N7 -2°; C6-N7-O8-H28 180°; N10-C11-C12-N13 -180°; hydrogen bond N2-H···N13 1.93 Å | 11.77
- 5: H23-N1-N2-C3 -56°; N1-N2-C3-C4 -4°; C4-C5-C6-N7 -176°; C6-N7-O8-H28 -180°; N10-C11-C12-N13 -178°; C15 on C16 axial; O22 on C21 equatorial; hydrogen bond N2-H···N13 1.95 Å | 16.38

NNc1cc(/C=N/O)nnc1/C=N/[C@H]1C[C@H]2CCCC[C@@H]2O1:

- 1: H23-N1-N2-C3 -115°; N1-N2-C3-C4 -5°; C4-C5-C6-N7 -1°; C6-N7-O8-H28 180°; N10-C11-C12-N13 -179°; C15 on C16 equatorial; O22 on C21 equatorial; hydrogen bond N2-H···N13 1.93 Å | 0.00
- 2: H23-N1-N2-C3 -127°; N1-N2-C3-C4 5°; C4-C5-C6-N7 -2°; C6-N7-O8-H28 180°; N10-C11-C12-N13 -178°; C15 on C16 equatorial; O22 on C21 equatorial; hydrogen bond N2-H···N13 1.93 Å | 0.11
- 3: H23-N1-N2-C3 -129°; N1-N2-C3-C4 7°; C4-C5-C6-N7 1°; C6-N7-O8-H28 -180°; N10-C11-C12-N13 178°; C15 on C16 equatorial; O22 on C21 equatorial; hydrogen bond N2-H···N13 1.93 Å | 3.64
- 4: H23-N1-N2-C3 -119°; N1-N2-C3-C4 -1°; C4-C5-C6-N7 2°; C6-N7-O8-H28 -179°; N10-C11-C12-N13 -179°; hydrogen bond N2-H···N13 1.93 Å | 23.30

NNc1cc(/C=N/O)nnc1/C=N/[C@H]1C[C@@H]2CCCC[C@H]2O1:

- 1: H23-N1-N2-C3 63°; N1-N2-C3-C4 -3°; C4-C5-C6-N7 1°; C6-N7-O8-H28 -180°; N10-C11-C12-N13 180°; C15 on C16 equatorial; O22 on C21 equatorial; hydrogen bond N2-H···N13 1.95 Å | 0.00
- 2: H23-N1-N2-C3 -113°; N1-N2-C3-C4 -7°; C4-C5-C6-N7 0°; C6-N7-O8-H28 -180°; N10-C11-C12-N13 -179°; C15 on C16 equatorial; O22 on C21 equatorial; hydrogen bond N2-H···N13 1.94 Å | 0.74
- 3: H23-N1-N2-C3 120°; N1-N2-C3-C4 1°; C4-C5-C6-N7 0°; C6-N7-O8-H28 -180°; N10-C11-C12-N13 -177°; C15 on C16 equatorial; O22 on C21 equatorial; hydrogen bond N2-H···N13 1.93 Å | 0.89
- 4: H23-N1-N2-C3 -130°; N1-N2-C3-C4 9°; C4-C5-C6-N7 0°; C6-N7-O8-H28 -180°; N10-C11-C12-N13 178°; C15 on C16 equatorial; O22 on C21 equatorial; hydrogen bond N2-H···N13 1.93 Å | 6.61
- 5: H23-N1-N2-C3 61°; N1-N2-C3-C4 -2°; C4-C5-C6-N7 -177°; C6-N7-O8-H28 -180°; N10-C11-C12-N13 -178°; C15 on C16 equatorial; O22 on C21 equatorial; hydrogen bond N2-H···N13 1.96 Å | 20.25